Computed reaction thermochemistry (isolated molecules, 298.15 K, from a machine-learned potential, ±3 kJ/mol)

| reaction | type | ΔH (kJ/mol) | Gibbs energy of reaction (kJ/mol) |
| --- | --- | --- | --- |
| CCC(C)(C)P(C)C + chlorine, ClCl ⇌ CCC(C)(CCl)P(C)C + hydrogen chloride, Cl | chlorination of a saturated carbon | -122 | -119 |